# Reaction energies, calculated (gas phase, 298.15 K, ±3 kJ/mol)

reaction                                                                               reaction enthalpy (kJ/mol)  ΔG (kJ/mol)
O=Cc1ccc(Cl)o1 + methylamine, CN = CN=Cc1ccc(Cl)o1 + water, O                          -24.4                       -19.6
OCc1ccc(S)o1 + chlorine, ClCl = OCc1cc(Cl)c(S)o1 + hydrogen chloride, Cl               -106.8                      -105.7
Oc1ccc(S)o1 + chlorine, ClCl = Oc1oc(S)cc1Cl + hydrogen chloride, Cl                   -111.1                      -109.2
C=Cc1oc(N)cc1O + nitric acid, O[N+](=O)[O-] = C=Cc1oc(N)c([N+](=O)[O-])c1O + water, O  -160.0                      -150.9
CCc1cc(N)c(O)o1 + chlorine, ClCl = CC(Cl)c1cc(N)c(O)o1 + hydrogen chloride, Cl         -118.2                      -117.0
CCc1coc(S)c1 + chlorine, ClCl = CCc1cc(S)oc1Cl + hydrogen chloride, Cl                 -114.3                      -112.0
Cc1oc(N)cc1N + chlorine, ClCl = Nc1cc(N)c(CCl)o1 + hydrogen chloride, Cl               -120.3                      -117.9
N#Cc1ccoc1CO + chlorine, ClCl = N#Cc1ccoc1C(O)Cl + hydrogen chloride, Cl               -126.7                      -123.0
Nc1oc(CO)cc1O = Nc1oc(C=O)cc1O + hydrogen, [H][H]                                      62.6                        28.3
C#CCc1ccon1 + chlorine, ClCl = C#CCc1nocc1Cl + hydrogen chloride, Cl                   -101.1                      -98.8
C#Cc1cc(Br)no1 + methane, C = acetylene, C#C + Cc1cc(Br)no1                            9.8                         8.3